# Electron affinities of radicals, calculated (gas phase, 298.15 K, machine-learned potential, ±0.02 eV)

radical,anion,electron affinity (eV)
CS[C](O)C(=O)OCN(C)C,CS[C-](O)C(=O)OCN(C)C,1.582